## Bond dissociation enthalpies (computed, gas phase, 298.15 K, ±1.9 kJ/mol)

### C=CCC(C)C=O

{"bond": "C-C", "radicals_formed": "[CH2]C=C + C[CH]C=O", "bond_dissociation_enthalpy_kj_per_mol": 268}
{"bond": "C-C", "radicals_formed": "C=CC[CH]C=O + [CH3]", "bond_dissociation_enthalpy_kj_per_mol": 335}
{"bond": "C-C", "radicals_formed": "C=CC[CH]C + [CH]=O", "bond_dissociation_enthalpy_kj_per_mol": 345}
{"bond": "C-H", "radicals_formed": "C=C[CH]C(C)C=O + [H]", "bond_dissociation_enthalpy_kj_per_mol": 356}
{"bond": "C-H", "radicals_formed": "C=CC[C](C)C=O + [H]", "bond_dissociation_enthalpy_kj_per_mol": 361}
{"bond": "C-H", "radicals_formed": "C=CCC(C)[C]=O + [H]", "bond_dissociation_enthalpy_kj_per_mol": 373}
{"bond": "C-C", "radicals_formed": "[CH]=C + [CH2]C(C)C=O", "bond_dissociation_enthalpy_kj_per_mol": 421}
{"bond": "C-H", "radicals_formed": "[CH2]C(C=O)CC=C + [H]", "bond_dissociation_enthalpy_kj_per_mol": 427}
{"bond": "C-H", "radicals_formed": "C=[C]CC(C)C=O + [H]", "bond_dissociation_enthalpy_kj_per_mol": 450}
{"bond": "C-H", "radicals_formed": "[CH]=CCC(C)C=O + [H]", "bond_dissociation_enthalpy_kj_per_mol": 465}

### C=CCC(C=O)C(=C)C

{"bond": "C-C", "radicals_formed": "[CH2]C=C + C=C(C)[CH]C=O", "bond_dissociation_enthalpy_kj_per_mol": 236}
{"bond": "C-C", "radicals_formed": "C=CC[CH]C(=C)C + [CH]=O", "bond_dissociation_enthalpy_kj_per_mol": 294}
{"bond": "C-H", "radicals_formed": "C=CC[C](C=O)C(=C)C + [H]", "bond_dissociation_enthalpy_kj_per_mol": 339}
{"bond": "C-H", "radicals_formed": "C=C[CH]C(C=O)C(=C)C + [H]", "bond_dissociation_enthalpy_kj_per_mol": 359}
{"bond": "C-C", "radicals_formed": "C=CC[CH]C=O + C=[C]C", "bond_dissociation_enthalpy_kj_per_mol": 371}
{"bond": "C-H", "radicals_formed": "[CH2]C(=C)C(C=O)CC=C + [H]", "bond_dissociation_enthalpy_kj_per_mol": 371}
{"bond": "C-H", "radicals_formed": "C=CCC([C]=O)C(=C)C + [H]", "bond_dissociation_enthalpy_kj_per_mol": 375}
{"bond": "C-C", "radicals_formed": "C=[C]C(C=O)CC=C + [CH3]", "bond_dissociation_enthalpy_kj_per_mol": 420}
{"bond": "C-C", "radicals_formed": "[CH]=C + [CH2]C(C=O)C(=C)C", "bond_dissociation_enthalpy_kj_per_mol": 422}
{"bond": "C-H", "radicals_formed": "C=[C]CC(C=O)C(=C)C + [H]", "bond_dissociation_enthalpy_kj_per_mol": 452}
{"bond": "C-H", "radicals_formed": "[CH]=CCC(C=O)C(=C)C + [H]", "bond_dissociation_enthalpy_kj_per_mol": 465}
{"bond": "C-H", "radicals_formed": "[CH]=C(C)C(C=O)CC=C + [H]", "bond_dissociation_enthalpy_kj_per_mol": 469}

### C=CCCC(C=O)CC

{"bond": "C-C", "radicals_formed": "[CH2]C=C + [CH2]C(C=O)CC", "bond_dissociation_enthalpy_kj_per_mol": 312}
{"bond": "C-C", "radicals_formed": "C=CCC[CH]C=O + [CH2]C", "bond_dissociation_enthalpy_kj_per_mol": 328}
{"bond": "C-C", "radicals_formed": "[CH2]CC=C + CC[CH]C=O", "bond_dissociation_enthalpy_kj_per_mol": 332}
{"bond": "C-C", "radicals_formed": "C=CCC[CH]CC + [CH]=O", "bond_dissociation_enthalpy_kj_per_mol": 343}
{"bond": "C-H", "radicals_formed": "C=C[CH]CC(C=O)CC + [H]", "bond_dissociation_enthalpy_kj_per_mol": 360}
{"bond": "C-H", "radicals_formed": "C=CCC[C](C=O)CC + [H]", "bond_dissociation_enthalpy_kj_per_mol": 361}
{"bond": "C-H", "radicals_formed": "C=CCCC([C]=O)CC + [H]", "bond_dissociation_enthalpy_kj_per_mol": 370}
{"bond": "C-C", "radicals_formed": "[CH2]C(C=O)CCC=C + [CH3]", "bond_dissociation_enthalpy_kj_per_mol": 373}
{"bond": "C-H", "radicals_formed": "C=CCCC([CH]C)C=O + [H]", "bond_dissociation_enthalpy_kj_per_mol": 411}
{"bond": "C-H", "radicals_formed": "C=CC[CH]C(C=O)CC + [H]", "bond_dissociation_enthalpy_kj_per_mol": 412}
{"bond": "C-C", "radicals_formed": "[CH]=C + [CH2]CC(C=O)CC", "bond_dissociation_enthalpy_kj_per_mol": 422}
{"bond": "C-H", "radicals_formed": "[CH2]CC(C=O)CCC=C + [H]", "bond_dissociation_enthalpy_kj_per_mol": 423}
{"bond": "C-H", "radicals_formed": "C=[C]CCC(C=O)CC + [H]", "bond_dissociation_enthalpy_kj_per_mol": 450}
{"bond": "C-H", "radicals_formed": "[CH]=CCCC(C=O)CC + [H]", "bond_dissociation_enthalpy_kj_per_mol": 466}

### CC#CC(C)C=O

{"bond": "C-C", "radicals_formed": "CC#C[CH]C + [CH]=O", "bond_dissociation_enthalpy_kj_per_mol": 296}
{"bond": "C-C", "radicals_formed": "CC#C[CH]C=O + [CH3]", "bond_dissociation_enthalpy_kj_per_mol": 299}
{"bond": "C-H", "radicals_formed": "CC#C[C](C)C=O + [H]", "bond_dissociation_enthalpy_kj_per_mol": 329}
{"bond": "C-H", "radicals_formed": "CC#CC(C)[C]=O + [H]", "bond_dissociation_enthalpy_kj_per_mol": 379}
{"bond": "C-H", "radicals_formed": "[CH2]C#CC(C)C=O + [H]", "bond_dissociation_enthalpy_kj_per_mol": 382}
{"bond": "C-H", "radicals_formed": "[CH2]C(C#CC)C=O + [H]", "bond_dissociation_enthalpy_kj_per_mol": 431}
{"bond": "C-C", "radicals_formed": "[C]#CC + C[CH]C=O", "bond_dissociation_enthalpy_kj_per_mol": 471}
{"bond": "C-C", "radicals_formed": "[CH3] + [C]#CC(C)C=O", "bond_dissociation_enthalpy_kj_per_mol": 527}